Geometry and vibrations (computed, gas phase, Å, at the energy minimum)

CCO[C@@H](C(=O)NC=O)[C@@](C)(COC(F)(F)F)c1cscn1, C12H15F3N2O4S

37
C12H15F3N2O4S
C 0.736 3.531 2.254
C 0.847 2.811 0.934
O 0.413 1.471 1.131
C 0.449 0.705 -0.036
C 1.895 0.454 -0.487
O 2.830 0.428 0.278
N 2.031 0.266 -1.851
C 3.224 -0.090 -2.457
O 3.305 -0.319 -3.638
C -0.287 -0.627 0.250
C 0.371 -1.371 1.408
C -1.721 -0.241 0.614
O -2.449 -1.463 0.824
C -3.694 -1.305 1.281
F -3.732 -0.712 2.481
F -4.452 -0.562 0.466
F -4.251 -2.498 1.393
C -0.320 -1.460 -1.007
C 0.048 -2.767 -1.129
S -0.181 -3.298 -2.736
C -0.754 -1.739 -3.150
N -0.777 -0.879 -2.171
H 1.373 3.055 2.996
H -0.292 3.515 2.613
H 1.048 4.568 2.141
H 1.881 2.814 0.580
H 0.218 3.284 0.172
H -0.078 1.219 -0.851
H 1.204 0.265 -2.433
H 4.061 -0.138 -1.755
H -0.204 -2.261 1.655
H 0.411 -0.726 2.282
H 1.390 -1.662 1.160
H -2.182 0.311 -0.206
H -1.727 0.354 1.524
H 0.426 -3.429 -0.370
H -1.058 -1.504 -4.158

Frequencies (harmonic, cm-1): 11, 24, 34, 34, 50, 55, 64, 83, 104, 116, 128, 160, 164, 181, 192, 204, 226, 248, 250, 263, 287, 297, 324, 331, 336, 439, 445, 472, 491, 506, 533, 547, 605, 625, 640, 664, 693, 705, 722, 757, 780, 816, 833, 842, 848, 888, 902, 905, 916, 945, 966, 996, 1026, 1053, 1076, 1094, 1112, 1141, 1154, 1175, 1189, 1191, 1200, 1202, 1210, 1232, 1259, 1275, 1305, 1313, 1316, 1328, 1367, 1384, 1399, 1411, 1414, 1434, 1449, 1455, 1493, 1502, 1509, 1512, 1512, 1524, 1528, 1557, 1765, 1801, 2992, 2999, 3052, 3055, 3056, 3070, 3079, 3133, 3136, 3140, 3144, 3148, 3233, 3268, 3557
Zero-point energy: 7.537 eV
Entropy at 298.15 K (vibrations below 60 cm^-1 counted as 60): 663.8 J/(mol K)
Rotational constants (GHz): 0.305, 0.201, 0.136

CCO[C@@H](C(=O)NC=O)[C@](C)(COC(F)(F)F)c1cscn1, C12H15F3N2O4S

37
C12H15F3N2O4S
C -0.154 3.994 -1.401
C 0.527 3.009 -0.486
O -0.008 1.719 -0.758
C 0.572 0.710 0.013
C 0.183 0.866 1.492
O -0.881 1.319 1.847
N 1.158 0.447 2.377
C 0.976 0.396 3.749
O 1.809 -0.059 4.493
C 0.111 -0.654 -0.562
C 0.671 -0.789 -1.982
C -1.412 -0.655 -0.587
O -1.853 -1.884 -1.203
C -3.073 -1.829 -1.747
F -3.384 -3.034 -2.193
F -3.140 -0.974 -2.773
F -4.010 -1.449 -0.871
C 0.670 -1.758 0.303
C -0.014 -2.775 0.902
S 1.059 -3.773 1.781
C 2.359 -2.771 1.297
N 2.031 -1.765 0.537
H -1.225 4.004 -1.213
H 0.015 3.726 -2.442
H 0.239 4.995 -1.231
H 0.347 3.268 0.561
H 1.609 2.991 -0.657
H 1.666 0.743 -0.062
H 1.995 0.013 2.011
H 0.015 0.807 4.069
H 0.312 0.027 -2.606
H 1.759 -0.765 -1.950
H 0.357 -1.735 -2.417
H -1.757 0.193 -1.173
H -1.835 -0.594 0.414
H -1.065 -2.995 0.848
H 3.369 -2.968 1.621

Frequencies (harmonic, cm-1): 9, 24, 31, 44, 52, 60, 63, 80, 102, 113, 136, 148, 168, 179, 194, 210, 230, 237, 245, 257, 282, 297, 320, 334, 336, 420, 444, 466, 499, 510, 539, 551, 604, 626, 642, 667, 699, 706, 719, 760, 769, 816, 833, 839, 848, 887, 896, 904, 918, 942, 960, 1000, 1028, 1052, 1074, 1084, 1118, 1141, 1154, 1165, 1187, 1194, 1197, 1206, 1209, 1215, 1261, 1277, 1308, 1316, 1326, 1340, 1358, 1383, 1398, 1403, 1413, 1443, 1450, 1456, 1493, 1502, 1508, 1509, 1514, 1522, 1528, 1554, 1763, 1799, 2999, 3004, 3049, 3052, 3053, 3079, 3082, 3134, 3137, 3139, 3145, 3151, 3232, 3270, 3559
Zero-point energy: 7.535 eV
Entropy at 298.15 K (vibrations below 60 cm^-1 counted as 60): 664.9 J/(mol K)
Rotational constants (GHz): 0.284, 0.210, 0.149

NC(=O)[C@@H]1COC(=O)[C@@H]1CCO, C7H11NO4

23
C7H11NO4
N 1.161 0.336 2.142
C -0.072 0.340 1.589
O -0.884 1.223 1.824
C -0.393 -0.782 0.615
C 0.374 -2.074 0.862
O 1.649 -1.891 0.215
C 1.522 -0.971 -0.787
O 2.437 -0.678 -1.495
C 0.102 -0.428 -0.801
C 0.031 1.023 -1.250
C -1.382 1.459 -1.612
O -2.347 1.136 -0.631
H 1.865 -0.328 1.872
H 1.417 1.116 2.720
H -1.468 -0.923 0.637
H -0.134 -2.922 0.404
H 0.566 -2.291 1.909
H -0.456 -1.049 -1.510
H 0.675 1.141 -2.122
H 0.439 1.672 -0.472
H -1.699 0.945 -2.520
H -1.380 2.532 -1.825
H -2.021 1.415 0.235

Frequencies (harmonic, cm-1): 72, 90, 130, 141, 168, 192, 218, 260, 309, 381, 396, 409, 474, 550, 555, 585, 622, 630, 700, 744, 788, 813, 868, 884, 949, 961, 990, 1040, 1075, 1091, 1124, 1127, 1150, 1159, 1214, 1223, 1248, 1275, 1314, 1323, 1359, 1384, 1397, 1403, 1421, 1456, 1498, 1523, 1533, 1637, 1742, 1856, 3018, 3025, 3047, 3069, 3076, 3098, 3139, 3147, 3585, 3695, 3721
Zero-point energy: 5.150 eV
Entropy at 298.15 K (vibrations below 60 cm^-1 counted as 60): 432.8 J/(mol K)
Rotational constants (GHz): 1.252, 0.875, 0.653

CC[C@@]12CCCCC[C@@H]1COS2, C10H18OS

30
C10H18OS
C 2.706 0.079 -1.371
C 1.264 -0.402 -1.370
C 0.657 -0.657 0.019
C 0.882 0.508 0.987
C 0.378 1.874 0.516
C -1.110 2.104 0.749
C -2.039 1.122 0.045
C -1.905 -0.322 0.529
C -0.818 -1.138 -0.160
C -0.887 -2.601 0.292
O 0.396 -3.185 0.084
S 1.468 -2.118 0.776
H 3.085 0.134 -2.391
H 2.804 1.070 -0.929
H 3.342 -0.608 -0.815
H 1.187 -1.337 -1.929
H 0.631 0.321 -1.895
H 0.431 0.262 1.951
H 1.957 0.576 1.172
H 0.611 2.017 -0.541
H 0.930 2.646 1.055
H -1.362 3.119 0.434
H -1.307 2.056 1.825
H -1.871 1.161 -1.036
H -3.066 1.453 0.206
H -2.850 -0.844 0.351
H -1.753 -0.338 1.612
H -1.019 -1.114 -1.235
H -1.140 -2.654 1.356
H -1.602 -3.183 -0.287

Frequencies (harmonic, cm-1): 36, 138, 160, 164, 220, 235, 252, 289, 300, 326, 356, 370, 397, 431, 482, 501, 541, 585, 642, 734, 748, 804, 836, 844, 868, 896, 926, 966, 981, 1013, 1026, 1036, 1059, 1073, 1090, 1102, 1126, 1136, 1155, 1200, 1222, 1240, 1258, 1270, 1303, 1310, 1312, 1324, 1366, 1374, 1381, 1387, 1389, 1397, 1403, 1406, 1415, 1482, 1486, 1490, 1495, 1498, 1505, 1508, 1512, 1517, 3014, 3015, 3016, 3018, 3020, 3030, 3032, 3038, 3039, 3061, 3063, 3066, 3069, 3073, 3082, 3111, 3114, 3117
Zero-point energy: 7.332 eV
Entropy at 298.15 K (vibrations below 60 cm^-1 counted as 60): 436.4 J/(mol K)
Rotational constants (GHz): 1.131, 0.756, 0.555

CC[C@@]12CCCCC[C@H]1COS2, C10H18OS

30
C10H18OS
C -0.076 -0.136 -2.902
C -0.612 -0.307 -1.487
C 0.460 -0.691 -0.461
C 1.590 0.337 -0.361
C 1.154 1.743 0.051
C 0.420 1.861 1.390
C -1.038 1.400 1.363
C -1.279 -0.121 1.400
C -0.118 -0.996 0.939
C -0.462 -2.476 0.944
O 0.695 -3.140 0.451
S 1.156 -2.336 -0.947
H 0.614 0.704 -2.970
H 0.446 -1.034 -3.235
H -0.891 0.049 -3.599
H -1.092 0.622 -1.177
H -1.383 -1.079 -1.485
H 2.316 -0.044 0.361
H 2.115 0.399 -1.315
H 0.527 2.184 -0.730
H 2.055 2.358 0.096
H 0.427 2.914 1.678
H 0.976 1.332 2.170
H -1.562 1.844 2.211
H -1.505 1.828 0.474
H -1.498 -0.417 2.428
H -2.172 -0.361 0.820
H 0.707 -0.883 1.647
H -1.324 -2.687 0.301
H -0.645 -2.864 1.944

Frequencies (harmonic, cm-1): 90, 109, 146, 169, 193, 234, 246, 276, 292, 315, 351, 363, 391, 449, 469, 521, 545, 574, 657, 723, 747, 787, 795, 839, 879, 908, 914, 960, 975, 1012, 1041, 1055, 1063, 1079, 1100, 1109, 1114, 1128, 1171, 1201, 1223, 1240, 1255, 1264, 1292, 1314, 1317, 1324, 1367, 1375, 1379, 1385, 1388, 1393, 1397, 1406, 1416, 1479, 1489, 1491, 1499, 1502, 1504, 1511, 1514, 1518, 3003, 3021, 3024, 3028, 3035, 3037, 3038, 3041, 3048, 3064, 3067, 3071, 3081, 3083, 3091, 3109, 3113, 3118
Zero-point energy: 7.334 eV
Entropy at 298.15 K (vibrations below 60 cm^-1 counted as 60): 437.4 J/(mol K)
Rotational constants (GHz): 1.129, 0.743, 0.595

O/C=N/CC(F)(F)F, C3H4F3NO

12
C3H4F3NO
O -1.751 -2.073 -0.957
C -0.648 -1.343 -0.759
N -0.695 -0.105 -0.519
C 0.568 0.559 -0.314
C 0.639 1.132 1.083
F -0.332 2.010 1.323
F 0.558 0.174 2.012
F 1.808 1.762 1.259
H -2.502 -1.475 -0.859
H 0.255 -1.945 -0.836
H 1.438 -0.094 -0.432
H 0.663 1.397 -1.002

Frequencies (harmonic, cm-1): 60, 74, 168, 289, 308, 372, 387, 534, 542, 622, 642, 684, 857, 976, 1007, 1076, 1183, 1191, 1216, 1305, 1326, 1358, 1398, 1441, 1491, 1747, 3026, 3112, 3122, 3765
Zero-point energy: 2.187 eV
Entropy at 298.15 K (vibrations below 60 cm^-1 counted as 60): 367.5 J/(mol K)
Rotational constants (GHz): 4.767, 1.036, 1.033